Computed bond dissociation enthalpies of CC(C)(C)CCN=O (isolated molecules, 298.15 K, from a machine-learned potential, ±0.5 kcal/mol):

| bond | radicals formed | bond dissociation enthalpy (kcal/mol) |
| --- | --- | --- |
| C-C | methyl radical ([CH3]) + C[C](C)CCN=O | 86.7 |
| C-C | tert-butyl radical (C[C](C)C) + [CH2]CN=O | 84.8 |
| C-C | [CH2]C(C)(C)C + [CH2]N=O | 59.8 |
| C-N | [CH2]CC(C)(C)C + [N]=O | 39.4 |
| C-H | [CH2]C(C)(C)CCN=O + hydrogen atom ([H]) | 101.8 |
| C-H | CC(C)(C)[CH]CN=O + hydrogen atom ([H]) | 97.8 |
| C-H | CC(C)(C)C[CH]N=O + hydrogen atom ([H]) | 67.4 |